# Conformers of C#C[C@]1(/C=C\P(C)C)COc2ccccc21 (calculated, isolated molecules, atoms numbered as in the SMILES, hydrogens last, machine-learned potential, ±0.4 kJ/mol)

| conformer | shape | ΔE (kJ/mol) |
| --- | --- | --- |
| 1 | C2-C3-C4-C5 173°; C4-C5-P6-C7 -110° | 0.0 |
| 2 | C2-C3-C4-C5 -60°; C4-C5-P6-C7 -151° | 0.1 |
| 3 | C2-C3-C4-C5 43°; C4-C5-P6-C7 150° | 1.5 |